Conformers of CO[C@@H]1CCS[C@]2([C@H](O)CCO)[C@H]1C[C@@H](N(C)C)[C@@H]2OC, computed (gas phase, atoms numbered as in the SMILES, hydrogens last, from a machine-learned potential, ±0.004 eV):

conformer  shape                                                                                                                                                                                                                                      ΔE (eV)
1          C1-O2-C3-C4 -80°; S6-C7-C8-O9 -179°; C7-C8-O9-H31 -11°; C7-C8-C10-C11 179°; C8-C10-C11-O12 -73°; hydrogen bond O9-H···N16 1.78 Å; hydrogen bond O12-H···O9 1.92 Å                                                                          0.000
2          C1-O2-C3-C4 -73°; S6-C7-C8-O9 -51°; C7-C8-O9-H31 -60°; C7-C8-C10-C11 -169°; C8-C10-C11-O12 -68°; O2 on C3 axial; C8 on C7 axial; C19 on C7 equatorial; C14 on C13 axial; hydrogen bond O9-H···O2 1.82 Å; hydrogen bond O12-H···O9 1.95 Å   0.008
3          C1-O2-C3-C4 -151°; S6-C7-C8-O9 -57°; C7-C8-O9-H31 -54°; C7-C8-C10-C11 -174°; C8-C10-C11-O12 -70°; O2 on C3 axial; C8 on C7 axial; C19 on C7 equatorial; C14 on C13 axial; hydrogen bond O9-H···O2 1.76 Å; hydrogen bond O12-H···O9 1.94 Å  0.009
4          C1-O2-C3-C4 -71°; S6-C7-C8-O9 -163°; C7-C8-O9-H31 75°; C7-C8-C10-C11 -76°; C8-C10-C11-O12 97°; O2 on C3 axial; C8 on C7 axial; C19 on C7 equatorial; C14 on C13 axial; hydrogen bond O9-H···O2 2.07 Å; hydrogen bond O12-H···O20 2.08 Å    0.130
5          C1-O2-C3-C4 -83°; S6-C7-C8-O9 -174°; C7-C8-O9-H31 -167°; C7-C8-C10-C11 -166°; C8-C10-C11-O12 -61°; hydrogen bond O9-H···O12 1.93 Å                                                                                                         0.169